## Reaction enthalpies from bond strengths (computed, isolated molecules, 298.15 K, bond dissociation enthalpies in kJ/mol, ±2 kJ/mol)

C=CC(C)(C)COC(C)=O + F → CC(=O)OCF + C=CC(C)C; broken C-C in C=CC(C)(C)COC(C)=O 305.4, F-H in F 570.3; formed C-F in CC(=O)OCF 481.3, C-H in C=CC(C)C 346.9; ΔH 875.7 - 828.2 = 47.5 kJ/mol